Reaction enthalpies from bond strengths, calculated (gas phase, 298.15 K, bond dissociation enthalpies in kJ/mol, machine-learned potential, ±3 kJ/mol):

COc1ncncn1 + hydrogen sulfide (S) → methanethiol (CS) + Oc1ncncn1; broken C-O in COc1ncncn1 373.3, S-H in hydrogen sulfide (S) 380.5; formed C-S in methanethiol (CS) 311.1, O-H in Oc1ncncn1 469.5; ΔH 753.8 - 780.6 = -26.8 kJ/mol

COc1ncnnc1N(CC(C)(C)CC(C)(C)C)C(=O)[N+](=O)[O-] + chlorine (ClCl) → hydrogen chloride (Cl) + COc1nc(Cl)nnc1N(CC(C)(C)CC(C)(C)C)C(=O)[N+](=O)[O-]; broken H-C in COc1ncnnc1N(CC(C)(C)CC(C)(C)C)C(=O)[N+](=O)[O-] 465.4, Cl-Cl in chlorine (ClCl) 242.0; formed H-Cl in hydrogen chloride (Cl) 431.1, C-Cl in COc1nc(Cl)nnc1N(CC(C)(C)CC(C)(C)C)C(=O)[N+](=O)[O-] 395.2; ΔH 707.4 - 826.3 = -118.9 kJ/mol